# Reaction enthalpies from bond strengths (calculated, isolated molecules, 298.15 K, bond dissociation enthalpies in kcal/mol, ±0.5 kcal/mol)

NC(=O)c1cccc(CCBr)c1 + bromine, BrBr -> NC(=O)c1cccc(C(Br)CBr)c1 + hydrogen bromide, Br; broken C-H in NC(=O)c1cccc(CCBr)c1 87.3, Br-Br in bromine, BrBr 46.0; formed C-Br in NC(=O)c1cccc(C(Br)CBr)c1 57.2, H-Br in hydrogen bromide, Br 87.2; ΔH 133.3 - 144.4 = -11.1 kcal/mol

CN(C)CCOC=O + methane, C -> methyl formate, COC=O + CCN(C)C; broken O-C in CN(C)CCOC=O 91.6, C-H in methane, C 104.7; formed O-C in methyl formate, COC=O 90.2, C-H in CCN(C)C 101.1; ΔH 196.3 - 191.3 = 5.0 kcal/mol